Relaxed molecules: calculated positions (Å); atoms in no particular order

atom x y z
O1 -0.277 0.319 -2.967
H2 -0.952 -2.148 -2.349
H3 1.512 1.171 1.618
C4 -0.385 -0.178 -1.876
H5 0.727 -0.859 0.856
O6 -1.069 -2.897 0.163
H7 1.168 2.007 -1.367
H8 -1.024 1.208 -0.419
C9 1.855 1.570 0.671
C10 -1.191 -0.334 1.695
H11 2.478 2.453 0.728
C12 1.088 1.309 -0.542
C13 -0.189 0.509 -0.529
H14 -2.197 -0.085 1.358
H15 -0.815 0.501 2.285
O16 2.288 0.587 -0.275
C17 -0.279 -0.610 0.511
H18 -1.254 -1.212 2.334
C19 -0.747 -1.824 -0.275
N20 -0.734 -1.488 -1.620

Bonds of each atom but hydrogen, with their lengths:
O1: C4 1.204
C4: O1 1.204, C13 1.525, N20 1.380
O6: C19 1.203
C9: H3 1.083, H11 1.082, C12 1.459, O16 1.431
C10: H14 1.090, H15 1.089, C17 1.520, H18 1.088
C12: H7 1.084, C9 1.459, C13 1.507, O16 1.426
C13: C4 1.525, H8 1.094, C12 1.507, C17 1.530
O16: C9 1.431, C12 1.426
C17: H5 1.092, C10 1.520, C13 1.530, C19 1.520
C19: O6 1.203, C17 1.520, N20 1.386
N20: H2 1.007, C4 1.380, C19 1.386

Double bonds: O1=C4, O6=C19

SMILES: C[C@H]1C(=O)NC(=O)[C@@H]1[C@H]1CO1

Atoms in the order of the SMILES: C10, C17, C19, O6, N20, C4, O1, C13, C12, C9, O16

atom x y z
O1 -1.109 0.363 -0.736
C2 0.045 0.589 -1.507
H3 -0.243 -0.985 1.987
H4 -0.917 2.413 0.780
F5 -0.416 0.559 3.284
H6 0.942 0.310 1.799
H7 -2.651 0.757 1.186
C8 1.109 -1.454 -1.113
H9 1.062 -1.733 -2.168
H10 0.243 -1.867 -0.597
C11 -0.109 0.097 1.994
H12 2.018 -1.851 -0.674
H13 0.285 1.652 -1.536
H14 -0.172 0.216 -2.510
Si15 -1.255 0.976 0.786
O16 1.166 -0.043 -0.975

Bonds of each atom but hydrogen, with their lengths:
O1: C2 1.406, Si15 1.647
C2: O1 1.406, H13 1.090, H14 1.092, O16 1.393
F5: C11 1.404
C8: H9 1.092, H10 1.089, H12 1.085, O16 1.419
C11: H3 1.090, F5 1.404, H6 1.090, Si15 1.883
Si15: O1 1.647, H4 1.476, H7 1.469, C11 1.883
O16: C2 1.393, C8 1.419

SMILES: COCO[SiH2]CF

Atoms in the order of the SMILES: C8, O16, C2, O1, Si15, C11, F5

atom x y z
F1 0.407 1.823 -1.017
H2 1.680 0.848 2.049
C3 -0.661 1.741 -0.218
H4 -0.330 -2.415 0.378
C5 0.422 -1.752 -0.051
F6 -1.710 1.414 -0.995
H7 -1.348 0.710 1.536
C8 0.389 -0.458 0.675
C9 0.896 0.467 1.425
H10 -0.751 -1.249 -1.643
H11 1.392 -2.222 0.102
N12 0.169 -1.638 -1.482
C13 -0.474 0.750 0.891
F14 -0.904 2.973 0.248
H15 0.827 -0.993 -1.898

Bonds of each atom but hydrogen, with their lengths:
F1: C3 1.336
C3: F1 1.336, F6 1.346, C13 1.499, F14 1.339
C5: H4 1.090, C8 1.484, H11 1.089, N12 1.458
F6: C3 1.346
C8: C5 1.484, C9 1.294, C13 1.500
C9: H2 1.072, C8 1.294, C13 1.497
N12: C5 1.458, H10 1.012, H15 1.011
C13: C3 1.499, H7 1.087, C8 1.500, C9 1.497
F14: C3 1.339

Double bond: C8=C9

SMILES: NCC1=C[C@H]1C(F)(F)F

Atoms in the order of the SMILES: N12, C5, C8, C9, C13, C3, F14, F6, F1

atom x y z
H1 1.443 1.033 0.339
C2 0.041 2.414 -0.531
C3 0.874 1.924 0.615
O4 -1.105 1.942 1.951
H5 1.748 1.248 3.125
H6 0.165 0.832 3.841
H7 1.066 -0.481 -2.428
O8 -1.156 -4.559 0.772
C9 0.054 1.604 1.851
H10 1.456 1.674 -2.058
C11 -0.656 1.407 -1.418
C12 0.384 -0.880 -1.691
H13 -2.073 -2.356 0.902
C14 -1.396 -1.927 0.179
C15 0.461 -2.226 -1.353
C16 0.760 0.831 2.933
O17 0.521 -4.818 -0.574
H18 0.899 -0.196 2.592
C19 -0.563 -0.044 -1.102
C20 0.515 2.191 -1.938
H21 -2.184 0.059 0.300
H22 1.617 2.674 0.906
C23 -0.431 -2.724 -0.419
N24 -0.350 -4.141 -0.046
H25 -1.630 1.718 -1.771
C26 -1.455 -0.586 -0.168
H27 -0.518 3.317 -0.335
H28 1.190 -2.884 -1.799
H29 0.323 2.954 -2.678

Bonds of each atom but hydrogen, with their lengths:
C2: C3 1.499, C11 1.512, C20 1.501, H27 1.080
C3: H1 1.093, C2 1.499, C9 1.517, H22 1.095
O4: C9 1.211
O8: N24 1.222
C9: C3 1.517, O4 1.211, C16 1.506
C11: C2 1.512, C19 1.488, C20 1.502, H25 1.082
C12: H7 1.081, C15 1.390, C19 1.394
C14: H13 1.079, C23 1.387, C26 1.386
C15: C12 1.390, C23 1.384, H28 1.079
C16: H5 1.089, H6 1.086, C9 1.506, H18 1.091
O17: N24 1.223
C19: C11 1.488, C12 1.394, C26 1.401
C20: C2 1.501, H10 1.080, C11 1.502, H29 1.080
C23: C14 1.387, C15 1.384, N24 1.468
N24: O8 1.222, O17 1.223, C23 1.468
C26: C14 1.386, C19 1.401, H21 1.080

Double bonds: O4=C9, O17=N24
Aromatic bonds: C12:C15, C12:C19, C14:C23, C14:C26, C15:C23, C19:C26

SMILES: CC(=O)C[C@H]1C[C@H]1c1ccc([N+](=O)[O-])cc1

Atoms in the order of the SMILES: C16, C9, O4, C3, C2, C20, C11, C19, C12, C15, C23, N24, O17, O8, C14, C26

atom x y z
H1 0.814 -0.717 -1.150
C2 -0.099 0.898 -0.097
H3 -0.910 0.731 1.890
C4 0.443 -0.510 -0.147
H5 -1.734 3.070 1.967
C6 -0.755 1.379 1.038
C7 -0.433 -2.866 0.070
C8 -0.572 -1.553 0.269
H9 1.431 -0.356 1.840
C10 0.723 -3.548 -0.590
C11 1.642 -0.605 0.784
H12 1.172 -4.272 0.090
H13 0.604 1.404 -2.059
O14 2.746 -0.935 0.432
F15 -1.481 4.768 0.044
H16 0.386 -4.101 -1.466
H17 -1.239 -3.508 0.408
C18 0.090 1.760 -1.176
C19 -1.025 3.506 -0.001
H20 -0.243 3.742 -1.974
H21 1.502 -2.852 -0.892
H22 -1.465 -1.192 0.763
C23 -1.222 2.687 1.095
C24 -0.376 3.070 -1.140

Bonds of each atom but hydrogen, with their lengths:
C2: C4 1.510, C6 1.396, C18 1.394
C4: H1 1.089, C2 1.510, C8 1.514, C11 1.521
C6: C2 1.396, H3 1.082, C23 1.390
C7: C8 1.335, C10 1.496, H17 1.084
C8: C4 1.514, C7 1.335, H22 1.082
C10: C7 1.496, H12 1.090, H16 1.089, H21 1.087
C11: C4 1.521, H9 1.105, O14 1.205
O14: C11 1.205
F15: C19 1.343
C18: C2 1.394, H13 1.082, C24 1.391
C19: F15 1.343, C23 1.382, C24 1.382
C23: H5 1.081, C6 1.390, C19 1.382
C24: C18 1.391, C19 1.382, H20 1.079

Double bonds: C7=C8, C11=O14
Aromatic bonds: C2:C6, C2:C18, C6:C23, C18:C24, C19:C23, C19:C24

C4 [C@H]: H1, C11, C2 anticlockwise seen from C8
C7=C8 Z: C10 and C4 on the same side

SMILES: C/C=C\[C@H](C=O)c1ccc(F)cc1

Atoms in the order of the SMILES: C10, C7, C8, C4, C11, O14, C2, C18, C24, C19, F15, C23, C6

atom x y z
C1 -0.189 0.216 0.663
O2 -1.230 -1.722 1.590
H3 1.135 2.627 0.492
N4 0.552 0.790 -0.420
C5 0.555 2.245 -0.355
H6 -0.002 -0.080 2.562
H7 -0.469 2.606 -0.261
H8 2.371 0.734 -1.420
H9 -2.132 -1.465 1.365
C10 -0.409 -1.287 0.516
H11 -1.080 -2.781 -0.860
C12 1.917 0.291 -0.535
H13 -0.331 -1.377 -1.639
H14 0.976 2.642 -1.277
H15 -1.172 0.701 0.663
H16 1.923 -0.789 -0.665
H17 2.530 0.541 0.337
S18 -2.657 -1.064 -1.130
O19 0.448 0.469 1.912
C20 -0.982 -1.697 -0.831
H21 -2.296 0.201 -1.367
H22 0.543 -1.798 0.659

Bonds of each atom but hydrogen, with their lengths:
C1: N4 1.432, C10 1.526, H15 1.096, O19 1.425
O2: H9 0.965, C10 1.420
N4: C1 1.432, C5 1.456, C12 1.458
C5: H3 1.095, N4 1.456, H7 1.090, H14 1.089
C10: C1 1.526, O2 1.420, C20 1.520, H22 1.090
C12: N4 1.458, H8 1.089, H16 1.088, H17 1.095
S18: C20 1.815, H21 1.337
O19: C1 1.425, H6 0.962
C20: C10 1.520, H11 1.089, H13 1.086, S18 1.815

C1 [C@H]: H15, O19, C10 anticlockwise seen from N4
C10 [C@@H]: H22, O2, C20 clockwise seen from C1

SMILES: CN(C)[C@H](O)[C@@H](O)CS

Atoms in the order of the SMILES: C5, N4, C12, C1, O19, C10, O2, C20, S18